Enthalpies of homolysis, calculated (gas phase, 298.15 K, from a machine-learned potential, ±0.5 kcal/mol)

CSc1cc(N(C)C)c(NC(C)=O)o1:

bond	radicals formed	enthalpy of homolysis (kcal/mol)
C-H	CSc1[c]c(N(C)C)c(NC(C)=O)o1 + [H]	119.5
C-N	CSc1cc(N(C)C)[c]o1 + CC([NH])=O	110.8
C-N	CSc1c[c]c(NC(C)=O)o1 + C[N]C	100.9
C-H	[CH2]C(=O)Nc1oc(SC)cc1N(C)C + [H]	98.9
C-H	[CH2]Sc1cc(N(C)C)c(NC(C)=O)o1 + [H]	95.7
C-S	C[S] + CC(=O)Nc1o[c]cc1N(C)C	93.2
C-H	[CH2]N(C)c1cc(SC)oc1NC(C)=O + [H]	92.4
C-C	CSc1cc(N(C)C)c(N[C]=O)o1 + [CH3]	91.5
N-H	CSc1cc(N(C)C)c([N]C(C)=O)o1 + [H]	77.9
C-N	C[N]c1cc(SC)oc1NC(C)=O + [CH3]	66.5
C-N	CSc1cc(N(C)C)c([NH])o1 + C[C]=O	63.7
C-S	[CH3] + CC(=O)Nc1oc([S])cc1N(C)C	57.0

CSc1cc(N(C)C)oc1F:

bond	radicals formed	enthalpy of homolysis (kcal/mol)
C-F	CSc1[c]oc(N(C)C)c1 + [F]	124.6
C-H	CSc1[c]c(N(C)C)oc1F + [H]	118.3
C-N	CSc1c[c]oc1F + C[N]C	104.7
C-H	[CH2]Sc1cc(N(C)C)oc1F + [H]	94.7
C-S	C[S] + CN(C)c1c[c]c(F)o1	93.8
C-H	[CH2]N(C)c1cc(SC)c(F)o1 + [H]	92.7
C-S	[CH3] + CN(C)c1cc([S])c(F)o1	61.7
C-N	C[N]c1cc(SC)c(F)o1 + [CH3]	60.5

CSc1cc(OC(C)=O)oc1N:

bond	radicals formed	enthalpy of homolysis (kcal/mol)
C-H	CSc1[c]c(OC(C)=O)oc1N + [H]	121.5
C-N	CSc1[c]oc(OC(C)=O)c1 + [NH2]	114.6
C-O	CSc1c[c]oc1N + CC([O])=O	105.7
C-H	[CH2]C(=O)Oc1cc(SC)c(N)o1 + [H]	97.9
C-C	CSc1cc(O[C]=O)oc1N + [CH3]	96.3
C-S	C[S] + CC(=O)Oc1c[c]c(N)o1	95.9
C-H	[CH2]Sc1cc(OC(C)=O)oc1N + [H]	95.0
N-H	CSc1cc(OC(C)=O)oc1[NH] + [H]	76.1
C-S	[CH3] + CC(=O)Oc1cc([S])c(N)o1	57.1
C-O	CSc1cc([O])oc1N + C[C]=O	47.9